Conformers, calculated (isolated molecules, atoms numbered as in the SMILES, hydrogens last, ±0.004 eV):

C=C(C)CC(=O)/C=C(/O)c1ccc(F)cc1

conformer: shape | relative energy (eV)
1: C1-C2-C4-C5 115°; C2-C4-C5-O6 112°; C4-C5-C7-C8 -178°; C7-C8-O9-H25 170°; C7-C8-C10-C11 -53° | 0.000
2: C1-C2-C4-C5 127°; C2-C4-C5-O6 109°; C4-C5-C7-C8 -26°; C7-C8-O9-H25 -7°; C7-C8-C10-C11 134° | 0.033
3: C1-C2-C4-C5 -9°; C2-C4-C5-O6 81°; C4-C5-C7-C8 8°; C7-C8-O9-H25 -171°; C7-C8-C10-C11 71° | 0.061

C=C(C)CC(=O)/C=C(\O)c1ccc(F)cc1

1: C1-C2-C4-C5 116°; C2-C4-C5-O6 117°; C4-C5-C7-C8 179°; C7-C8-O9-H25 0°; C7-C8-C10-C11 14°; hydrogen bond O9-H···O6 1.62 Å | 0.000
2: C1-C2-C4-C5 120°; C2-C4-C5-O6 123°; C4-C5-C7-C8 179°; C7-C8-O9-H25 0°; C7-C8-C10-C11 4°; hydrogen bond O9-H···O6 1.61 Å | 0.001
3: C1-C2-C4-C5 -114°; C2-C4-C5-O6 10°; C4-C5-C7-C8 -179°; C7-C8-O9-H25 0°; C7-C8-C10-C11 17°; hydrogen bond O9-H···O6 1.63 Å | 0.043
4: C1-C2-C4-C5 113°; C2-C4-C5-O6 -2°; C4-C5-C7-C8 179°; C7-C8-O9-H25 -1°; C7-C8-C10-C11 -163°; hydrogen bond O9-H···O6 1.63 Å | 0.044
5: C1-C2-C4-C5 -10°; C2-C4-C5-O6 100°; C4-C5-C7-C8 179°; C7-C8-O9-H25 0°; C7-C8-C10-C11 -17°; hydrogen bond O9-H···O6 1.62 Å | 0.056

N#C[C@@](O)(CCl)c1ccco1

1: C2-C3-O4-H12 68°; C2-C3-C5-Cl6 -64°; C2-C3-C7-C8 120° | 0.000
2: C2-C3-O4-H12 170°; C2-C3-C5-Cl6 -176°; C2-C3-C7-C8 106° | 0.016
3: C2-C3-O4-H12 -150°; C2-C3-C5-Cl6 61°; C2-C3-C7-C8 -2° | 0.058
4: C2-C3-O4-H12 -52°; C2-C3-C5-Cl6 -55°; C2-C3-C7-C8 132° | 0.093
5: C2-C3-O4-H12 -68°; C2-C3-C5-Cl6 -58°; C2-C3-C7-C8 -113° | 0.115